**Computed conformers (isolated molecules, atoms numbered as in the SMILES, hydrogens last, from a machine-learned potential, ±0.1 kcal/mol)**

**CNC[P@](C)ONc1nn[nH]n1**

| conformer | shape | ΔE (kcal/mol) |
| --- | --- | --- |
| 1 | C1-N2-C3-P4 175°; N2-C3-P4-C5 44°; C3-P4-O6-N7 -85°; P4-O6-N7-C8 130°; O6-N7-C8-N9 147° | 0.00 |
| 2 | C1-N2-C3-P4 -177°; N2-C3-P4-C5 180°; C3-P4-O6-N7 54°; P4-O6-N7-C8 -126°; O6-N7-C8-N9 -144° | 0.18 |
| 3 | C1-N2-C3-P4 176°; N2-C3-P4-C5 -78°; C3-P4-O6-N7 51°; P4-O6-N7-C8 -125°; O6-N7-C8-N9 54° | 1.70 |
| 4 | C1-N2-C3-P4 -173°; N2-C3-P4-C5 179°; C3-P4-O6-N7 -144°; P4-O6-N7-C8 115°; O6-N7-C8-N9 151° | 1.72 |
| 5 | C1-N2-C3-P4 178°; N2-C3-P4-C5 -82°; C3-P4-O6-N7 -93°; P4-O6-N7-C8 -109°; O6-N7-C8-N9 -148° | 2.78 |

**CNC[P@](C)Oc1onnc1C#N**

| conformer | shape | ΔE (kcal/mol) |
| --- | --- | --- |
| 1 | C1-N2-C3-P4 172°; N2-C3-P4-C5 -95°; C3-P4-O6-C7 -91°; P4-O6-C7-O8 -161° | 0.00 |
| 2 | C1-N2-C3-P4 -178°; N2-C3-P4-C5 48°; C3-P4-O6-C7 -175°; P4-O6-C7-O8 -10° | 0.22 |
| 3 | C1-N2-C3-P4 86°; N2-C3-P4-C5 173°; C3-P4-O6-C7 -105°; P4-O6-C7-O8 -172° | 0.27 |
| 4 | C1-N2-C3-P4 -90°; N2-C3-P4-C5 -81°; C3-P4-O6-C7 -98°; P4-O6-C7-O8 -159° | 0.38 |
| 5 | C1-N2-C3-P4 178°; N2-C3-P4-C5 45°; C3-P4-O6-C7 -86°; P4-O6-C7-O8 14° | 0.72 |

**CNC[P@](C)c1c(/C=N\O)cc(Cl)cc1SC**

| conformer | shape | ΔE (kcal/mol) |
| --- | --- | --- |
| 1 | C1-N2-C3-P4 -177°; N2-C3-P4-C5 -88°; C3-P4-C6-C7 22°; C6-C7-C8-N9 -135°; C8-N9-O10-H28 179° | 0.00 |
| 2 | C1-N2-C3-P4 -179°; N2-C3-P4-C5 -88°; C3-P4-C6-C7 -136°; C6-C7-C8-N9 -129°; C8-N9-O10-H28 177° | 0.18 |
| 3 | C1-N2-C3-P4 178°; N2-C3-P4-C5 51°; C3-P4-C6-C7 -29°; C6-C7-C8-N9 131°; C8-N9-O10-H28 -178° | 0.33 |
| 4 | C1-N2-C3-P4 180°; N2-C3-P4-C5 58°; C3-P4-C6-C7 -71°; C6-C7-C8-N9 128°; C8-N9-O10-H28 -179° | 0.82 |
| 5 | C1-N2-C3-P4 178°; N2-C3-P4-C5 -179°; C3-P4-C6-C7 -119°; C6-C7-C8-N9 132°; C8-N9-O10-H28 -177° | 1.04 |

**CNC[P@](C)c1ccc2c([Si](C)(C)C)nc(NN)c(C=O)c2c1C**

| conformer | shape | ΔE (kcal/mol) |
| --- | --- | --- |
| 1 | C1-N2-C3-P4 172°; N2-C3-P4-C5 -176°; C3-P4-C6-C7 -17°; C9-C10-Si11-C12 58°; N15-C16-N17-N18 12°; hydrogen bond N17-H···O21 1.85 Å | 0.00 |
| 2 | C1-N2-C3-P4 -174°; N2-C3-P4-C5 46°; C3-P4-C6-C7 -11°; C9-C10-Si11-C12 178°; N15-C16-N17-N18 12°; hydrogen bond N17-H···O21 1.86 Å | 1.14 |
| 3 | C1-N2-C3-P4 -180°; N2-C3-P4-C5 -74°; C3-P4-C6-C7 86°; C9-C10-Si11-C12 61°; N15-C16-N17-N18 12°; hydrogen bond N17-H···O21 1.85 Å | 1.48 |
| 4 | C1-N2-C3-P4 70°; N2-C3-P4-C5 -178°; C3-P4-C6-C7 -7°; C9-C10-Si11-C12 178°; N15-C16-N17-N18 11°; hydrogen bond N17-H···O21 1.86 Å | 1.62 |
| 5 | C1-N2-C3-P4 -174°; N2-C3-P4-C5 -69°; C3-P4-C6-C7 -14°; C9-C10-Si11-C12 59°; N15-C16-N17-N18 12°; hydrogen bond N17-H···O21 1.85 Å | 2.40 |

**CNC[P@](C)c1nc(F)n[nH]1**

| conformer | shape | ΔE (kcal/mol) |
| --- | --- | --- |
| 1 | C1-N2-C3-P4 178°; N2-C3-P4-C5 170°; C3-P4-C6-N7 145°; hydrogen bond N11-H···N2 2.18 Å | 0.00 |
| 2 | C1-N2-C3-P4 74°; N2-C3-P4-C5 169°; C3-P4-C6-N7 143°; hydrogen bond N11-H···N2 2.18 Å | 0.78 |
| 3 | C1-N2-C3-P4 -180°; N2-C3-P4-C5 49°; C3-P4-C6-N7 -161°; hydrogen bond N11-H···N2 2.06 Å | 1.04 |
| 4 | C1-N2-C3-P4 178°; N2-C3-P4-C5 40°; C3-P4-C6-N7 47°; hydrogen bond N2-H···N7 2.24 Å | 1.97 |
| 5 | C1-N2-C3-P4 176°; N2-C3-P4-C5 -76°; C3-P4-C6-N7 53° | 3.19 |

**CNC[P@](C)c1oc(Br)nc1C(=O)N[C@H]1C[C@H]1[C@H](O)OC**

| conformer | shape | ΔE (kcal/mol) |
| --- | --- | --- |
| 1 | C1-N2-C3-P4 -174°; N2-C3-P4-C5 42°; C3-P4-C6-O7 -13°; N10-C11-C12-O13 -177°; C11-C12-N14-C15 176°; hydrogen bond O19-H···O13 1.83 Å | 0.00 |
| 2 | C1-N2-C3-P4 -171°; N2-C3-P4-C5 -69°; C3-P4-C6-O7 -12°; N10-C11-C12-O13 -179°; C11-C12-N14-C15 176°; hydrogen bond O19-H···O13 1.82 Å | 1.63 |
| 3 | C1-N2-C3-P4 59°; N2-C3-P4-C5 -98°; C3-P4-C6-O7 -10°; N10-C11-C12-O13 -177°; C11-C12-N14-C15 177°; hydrogen bond O19-H···O13 1.81 Å | 2.11 |
| 4 | C1-N2-C3-P4 -178°; N2-C3-P4-C5 176°; C3-P4-C6-O7 -126°; N10-C11-C12-O13 178°; C11-C12-N14-C15 -179°; hydrogen bond N14-H···O19 2.16 Å | 5.67 |